Computed isomers (gas phase, 298.15 K)

C13H19N3O5S3 (±1 kcal/mol)

isomer: ΔH relative to the lowest isomer listed (kcal/mol)
- C[C@@H]1CC[C@@H](C#Cc2nnno2)CS[C@@H](S(C)(=O)=O)[C@H]1S(C)(=O)=O: 91.1
- CS[C@@H](NC=O)[C@@H]1[C@H](S(C)(=O)=O)CC[C@H]1S(=O)(=O)c1ccncn1: 0.0

C10H8N2O (±0.6 kcal/mol)

- N#C[C@@H](C=O)/C=C/c1ccncc1: 20.5
- N#CCC(=O)/C=C/c1ccncc1: 12.0
- N#CC[C@@H](O)c1ccc(C#N)cc1: 0.0

C6H10O5S (±0.2 kcal/mol)

- COC(=O)[C@@H](O)C(=O)C[S@@](C)=O: 0.8
- COC(=O)[C@@H](O)C(=O)C[S@](C)=O: 0.0